Electron affinities of radicals (calculated, gas phase, 298.15 K, ±1.9 kJ/mol):

{"radical": "CCN(CN)C([O])=O", "anion": "CCN(CN)C(=O)[O-]", "electron_affinity_kj_per_mol": 334.6}